Relaxed molecules: computed positions (Å); atoms in the order of the SMILES, hydrogens last

CC(=O)Oc1nccc(Oc2ccccc2)n1

Bonds of each atom but hydrogen, with their lengths:
C1: C2 1.495, H18 1.086, H19 1.083, H20 1.089
C2: C1 1.495, O3 1.197, O4 1.370
O3: C2 1.197
O4: C2 1.370, C5 1.374
C5: O4 1.374, N6 1.311, N17 1.328
N6: C5 1.311, C7 1.346
C7: N6 1.346, C8 1.375, H21 1.082
C8: C7 1.375, C9 1.398, H22 1.078
C9: C8 1.398, O10 1.343, N17 1.317
O10: C9 1.343, C11 1.394
C11: O10 1.394, C12 1.383, C16 1.388
C12: C11 1.383, C13 1.390, H23 1.080
C13: C12 1.390, C14 1.390, H24 1.080
C14: C13 1.390, C15 1.392, H25 1.081
C15: C14 1.392, C16 1.388, H26 1.080
C16: C11 1.388, C15 1.388, H27 1.079
N17: C5 1.328, C9 1.317

{"atoms": ["C", "C", "O", "O", "C", "N", "C", "C", "C", "O", "C", "C", "C", "C", "C", "C", "N", "H", "H", "H", "H", "H", "H", "H", "H", "H", "H"],
 "positions": [[-1.835, 3.306, 1.714], [-1.039, 2.049, 1.858], [0.15, 1.962, 1.964], [-1.875, 0.964, 1.871], [-1.263, -0.266, 1.846], [-1.462, -1.021, 2.899], [-0.882, -2.233, 2.828], [-0.121, -2.64, 1.757], [-0.005, -1.72, 0.711], [0.723, -2.089, -0.355], [0.99, -1.161, -1.361], [0.689, -1.547, -2.655], [1.016, -0.699, -3.707], [1.634, 0.52, -3.453], [1.93, 0.888, -2.144], [1.614, 0.048, -1.085], [-0.592, -0.541, 0.734], [-2.644, 3.318, 2.439], [-1.185, 4.162, 1.85], [-2.278, 3.33, 0.72], [-1.036, -2.883, 3.679], [0.359, -3.604, 1.712], [0.208, -2.499, -2.825], [0.784, -0.991, -4.721], [1.885, 1.18, -4.271], [2.41, 1.834, -1.942], [1.824, 0.335, -0.066]]}

ClCC/C=C\Oc1ccccc1

Bonds of each atom but hydrogen, with their lengths:
Cl1: C2 1.792
C2: Cl1 1.792, C3 1.518, H13 1.085, H14 1.085
C3: C2 1.518, C4 1.495, H15 1.093, H16 1.091
C4: C3 1.495, C5 1.330, H17 1.081
C5: C4 1.330, O6 1.372, H18 1.083
O6: C5 1.372, C7 1.373
C7: O6 1.373, C8 1.390, C12 1.391
C8: C7 1.390, C9 1.392, H19 1.080
C9: C8 1.392, C10 1.388, H20 1.080
C10: C9 1.388, C11 1.392, H21 1.080
C11: C10 1.392, C12 1.387, H22 1.080
C12: C7 1.391, C11 1.387, H23 1.081

C4=C5 Z: C3 and O6 on the same side

{"atoms": ["Cl", "C", "C", "C", "C", "O", "C", "C", "C", "C", "C", "C", "H", "H", "H", "H", "H", "H", "H", "H", "H", "H", "H"],
 "positions": [[4.736, 0.282, 2.076], [3.043, 0.827, 2.293], [2.442, 1.309, 0.985], [2.329, 0.225, -0.038], [1.212, -0.079, -0.692], [0.065, 0.657, -0.534], [-1.128, 0.002, -0.712], [-1.284, -1.358, -0.468], [-2.537, -1.939, -0.645], [-3.621, -1.173, -1.051], [-3.452, 0.19, -1.28], [-2.208, 0.781, -1.113], [2.497, -0.021, 2.694], [3.074, 1.623, 3.03], [3.057, 2.127, 0.602], [1.453, 1.716, 1.199], [3.212, -0.351, -0.275], [1.154, -0.873, -1.426], [-0.448, -1.951, -0.127], [-2.661, -2.995, -0.453], [-4.591, -1.63, -1.182], [-4.289, 0.796, -1.595], [-2.054, 1.836, -1.29]]}